Calculated geometry and vibrations of C[Si](C)(C)[C@@]12CCC[C@@H]1COC[C@@H]2Cl, C11H21ClOSi (isolated molecules, Å, at the energy minimum):

35
C[Si](C)(C)[C@@]12CCC[C@@H]1COC[C@@H]2Cl
C 0.4869 -0.0796 2.8930
Si -0.2590 -0.8136 1.3449
C -2.0534 -1.2489 1.6516
C 0.6296 -2.4274 0.9958
C -0.1487 0.4267 -0.1250
C 1.1182 1.2956 -0.0213
C 2.2421 0.3551 -0.4674
C 1.6086 -0.5906 -1.5120
C 0.0902 -0.3207 -1.4711
C -0.2788 0.5420 -2.6758
O -1.5742 1.1021 -2.5881
C -1.6320 2.0005 -1.5016
C -1.4552 1.2229 -0.2100
Cl -1.6141 2.3808 1.1599
H 1.5559 0.1049 2.7754
H 0.3638 -0.7765 3.7243
H 0.0078 0.8606 3.1640
H -2.6353 -0.3887 1.9833
H -2.1110 -2.0114 2.4307
H -2.5283 -1.6599 0.7583
H 0.2701 -2.9169 0.0900
H 0.4387 -3.1054 1.8308
H 1.7095 -2.3071 0.9135
H 1.0521 2.1504 -0.6986
H 1.2765 1.6982 0.9772
H 2.6001 -0.2204 0.3878
H 3.0991 0.8976 -0.8623
H 1.9933 -0.3900 -2.5137
H 1.8364 -1.6307 -1.2929
H -0.4944 -1.2421 -1.5272
H -0.2610 -0.0626 -3.5816
H 0.4553 1.3497 -2.7952
H -0.8672 2.7787 -1.6002
H -2.6122 2.4710 -1.5193
H -2.3094 0.5557 -0.1171

Harmonic vibrations (cm^-1): 55, 81, 137, 144, 156, 169, 184, 196, 206, 209, 218, 225, 243, 247, 270, 312, 350, 370, 384, 397, 454, 548, 591, 621, 652, 682, 692, 700, 710, 764, 770, 793, 803, 856, 863, 864, 872, 895, 912, 956, 975, 978, 1026, 1041, 1072, 1085, 1106, 1146, 1163, 1173, 1225, 1231, 1246, 1251, 1258, 1285, 1286, 1292, 1294, 1322, 1329, 1336, 1344, 1362, 1381, 1391, 1419, 1459, 1461, 1465, 1470, 1475, 1481, 1498, 1501, 1505, 1517, 1526, 2982, 3012, 3024, 3027, 3028, 3042, 3043, 3048, 3051, 3098, 3100, 3100, 3102, 3103, 3105, 3111, 3116, 3118, 3122, 3122, 3125
Zero-point energy: 190.9 kcal/mol
Entropy at 298.15 K (vibrations below 60 cm^-1 counted as 60): 516.8 J/(mol K)
Rotational constants (GHz): 0.649, 0.560, 0.415